## Electron affinities of radicals (computed, gas phase, 298.15 K, ±2 kJ/mol)

radical: anion | electron affinity (kJ/mol)
- CC[N]C(=O)NCCO: CC[N-]C(=O)NCCO | 268.7
- CCNC(=O)[N]CCO: CCNC(=O)[N-]CCO | 264.1
- CC[N]C(=O)NCCl: CC[N-]C(=O)NCCl | 280.0
- CC[N]C(=O)NCO: CC[N-]C(=O)NCO | 263.0
- CCNC(=O)[N]CO: CCNC(=O)[N-]CO | 260.3
- CCNC(=O)NC[O]: CCNC(=O)NC[O-] | 273.0
- CC[N]C(=O)N[N+](=O)[O-]: CC[N-]C(=O)N[N+](=O)[O-] | 332.0
- CN(C)[N]C(=O)NC1CC1: CN(C)[N-]C(=O)NC1CC1 | 156.5
- CN(C)NC(=O)[N]C1CC1: CN(C)NC(=O)[N-]C1CC1 | 222.2
- CN(C)[N]C(=O)NCC(=O)O: CN(C)[N-]C(=O)NCC(=O)O | 242.4
- CN(C)NC(=O)[N]CC(=O)O: CN(C)NC(=O)[N-]CC(=O)O | 329.9
- CN(C)NC(=O)N[CH]C(=O)O: CN(C)NC(=O)N[CH-]C(=O)O | 179.3
- CN(C)NC(=O)NCC([O])=O: CN(C)NC(=O)NCC(=O)[O-] | 370.7
- CN(C)[N]C(N)=O: CN(C)[N-]C(N)=O | 154.6
- CN(C)NC([NH])=O: CN(C)NC([NH-])=O | 261.3
- C[N]C(=O)NCC#N: C[N-]C(=O)NCC#N | 276.3
- CNC(=O)[N]CC#N: CNC(=O)[N-]CC#N | 291.7
- CNC(=O)N[CH]C#N: CNC(=O)N[CH-]C#N | 179.1